# Computed conformers (gas phase, atoms numbered as in the SMILES, hydrogens last, ±0.1 kcal/mol)

## COC(=O)CCCO

conformer	shape	ΔE (kcal/mol)
1	C1-O2-C3-O4 -2°; O2-C3-C5-C6 -170°; C3-C5-C6-C7 79°; C5-C6-C7-O8 -51°; C6-C7-O8-H18 -39°; hydrogen bond O8-H···O4 2.14 Å	0.00
2	C1-O2-C3-O4 1°; O2-C3-C5-C6 99°; C3-C5-C6-C7 50°; C5-C6-C7-O8 49°; C6-C7-O8-H18 -79°; hydrogen bond O8-H···O4 2.13 Å	0.02
3	C1-O2-C3-O4 0°; O2-C3-C5-C6 171°; C3-C5-C6-C7 -70°; C5-C6-C7-O8 -61°; C6-C7-O8-H18 175°	0.77
4	C1-O2-C3-O4 0°; O2-C3-C5-C6 175°; C3-C5-C6-C7 178°; C5-C6-C7-O8 60°; C6-C7-O8-H18 177°	1.34
5	C1-O2-C3-O4 0°; O2-C3-C5-C6 -88°; C3-C5-C6-C7 -69°; C5-C6-C7-O8 -66°; C6-C7-O8-H18 166°	2.06

## NC(=O)[C@H](NC(=O)O)C(=O)O

conformer	shape	ΔE (kcal/mol)
1	H12-N1-C2-O3 162°; N1-C2-C4-N5 -33°; C2-C4-N5-C6 79°; C4-N5-C6-O7 -19°; N5-C6-O8-H16 177°; hydrogen bond N1-H···O7 1.91 Å; hydrogen bond N5-H···O10 2.07 Å; hydrogen bond O11-H···O3 1.64 Å	0.00
2	H12-N1-C2-O3 156°; N1-C2-C4-N5 170°; C2-C4-N5-C6 156°; C4-N5-C6-O7 19°; N5-C6-O8-H16 -176°; hydrogen bond N1-H···O10 1.95 Å; hydrogen bond N5-H···O3 2.01 Å; hydrogen bond O11-H···O7 1.67 Å	0.96
3	H12-N1-C2-O3 167°; N1-C2-C4-N5 177°; C2-C4-N5-C6 137°; C4-N5-C6-O7 18°; N5-C6-O8-H16 -178°; hydrogen bond N1-H···O10 2.10 Å; hydrogen bond N5-H···O3 2.07 Å	1.91
4	H12-N1-C2-O3 169°; N1-C2-C4-N5 179°; C2-C4-N5-C6 165°; C4-N5-C6-O7 5°; N5-C6-O8-H16 -180°; hydrogen bond N1-H···O10 2.16 Å	2.10
5	H12-N1-C2-O3 168°; N1-C2-C4-N5 177°; C2-C4-N5-C6 144°; C4-N5-C6-O7 -162°; N5-C6-O8-H16 177°; hydrogen bond N1-H···O10 2.12 Å; hydrogen bond N5-H···O3 2.07 Å	3.73